Calculated electron affinities of radicals (isolated molecules, 298.15 K, machine-learned potential, ±0.5 kcal/mol):

radical: anion; electron affinity (kcal/mol)
N[C](S)C(=O)NCCO: N[C-](S)C(=O)NCCO; 37.8
CC(=O)NN1CCN([S])CC1: CC(=O)NN1CCN([S-])CC1; 40.1
[CH2]C(=O)NN1CCN(S)CC1: [CH2-]C(=O)NN1CCN(S)CC1; 41.3
CC(=O)[N]N1CCN(S)CC1: CC(=O)[N-]N1CCN(S)CC1; 44.7
C#CC1=C[N]c2cc(C3CC3)ccc21: C#Cc1c[n-]c2cc(C3CC3)ccc12; 59.9
NC(S)C(=O)NCC[O]: NC(S)C(=O)NCC[O-]; 60.3
[C]#Cc1c[nH]c2cc(C3CC3)ccc12: [C-]#Cc1c[nH]c2cc(C3CC3)ccc12; 62.6
NC([S])C(=O)NCCO: NC([S-])C(=O)NCCO; 68.6
NC(S)C(=O)[N]CCO: NC(S)C(=O)[N-]CCO; 82.6